Geometry and vibrations of O=C(O)CSC(=O)Cc1ccc(F)cc1, C10H9FO3S, computed (isolated molecules, Å, at the energy minimum)

24
O=C(O)CSC(=O)Cc1ccc(F)cc1 C10H9FO3S
H 0.528 2.438 -1.644
C -0.149 3.100 -1.105
C 0.665 -1.053 1.966
C -1.247 3.625 -2.016
O -1.540 4.786 -2.064
C 1.821 -1.795 2.185
S -0.781 2.190 0.323
H 2.458 -1.616 3.038
H -1.731 -0.018 1.536
H 0.396 3.947 -0.702
C -0.147 -1.305 0.863
C 2.147 -2.786 1.278
H 0.396 -0.271 2.664
O -1.857 2.706 -2.770
H -1.502 1.823 -2.561
C 0.216 -2.310 -0.034
H 1.660 -3.845 -0.512
H -2.176 -1.074 0.183
O -0.950 0.390 -1.589
C -1.377 -0.469 0.609
H -0.404 -2.504 -0.898
C -1.051 0.611 -0.399
F 3.258 -3.509 1.481
C 1.367 -3.060 0.169

Vibrational wavenumbers, cm⁻¹: 20, 24, 35, 69, 96, 138, 152, 195, 235, 270, 336, 379, 421, 425, 441, 456, 505, 524, 568, 612, 645, 687, 699, 738, 773, 795, 815, 830, 851, 868, 892, 907, 951, 959, 977, 1035, 1059, 1117, 1154, 1179, 1215, 1227, 1262, 1270, 1294, 1314, 1322, 1342, 1417, 1448, 1451, 1480, 1552, 1645, 1658, 1707, 1839, 3065, 3077, 3124, 3162, 3183, 3192, 3218, 3219, 3576
Zero-point energy: 461.1 kJ/mol
Entropy at 298.15 K (vibrations below 60 cm^-1 counted as 60): 496.7 J/(mol K)
Rotational constants (GHz): 1.478, 0.215, 0.208